## Calculated reaction energies (isolated molecules, 298.15 K, machine-learned potential, ±4 kJ/mol)

{"reaction": "COc1cccc2ccc(C#N)cc12 + O[N+](=O)[O-] = COc1c([N+](=O)[O-])ccc2ccc(C#N)cc12 + O", "type": "nitration of the aromatic ring with nitric acid", "reaction_enthalpy_kj_per_mol": -91}
{"reaction": "COc1cccc2ccc(C#N)cc12 + O[N+](=O)[O-] = COc1cccc2ccc(C#N)c([N+](=O)[O-])c12 + O", "type": "nitration of the aromatic ring with nitric acid", "reaction_enthalpy_kj_per_mol": -80}
{"reaction": "COc1cccc2ccc(C#N)cc12 + ClCl = N#Cc1ccc2cccc(OCCl)c2c1 + Cl", "type": "chlorination of a saturated carbon", "reaction_enthalpy_kj_per_mol": -114}
{"reaction": "COc1cccc2ccc(C#N)cc12 + ClCl = COc1cccc2ccc(C#N)c(Cl)c12 + Cl", "type": "chlorination of the aromatic ring", "reaction_enthalpy_kj_per_mol": -86}